**Reaction thermochemistry, computed (isolated molecules, 298.15 K, ±3 kJ/mol)**

reaction: ΔH (kJ/mol) | ΔG (kJ/mol)
- O=[N+]([O-])c1cc2nnccc2o1 + water, O ⇌ c1cc2occc2nn1 + nitric acid, O[N+](=O)[O-]: 91.6 | 86.7
- O=[N+]([O-])c1cc2occc2nn1 + water, O ⇌ c1cc2occc2nn1 + nitric acid, O[N+](=O)[O-]: 107.1 | 101.7
- Clc1noc2ccnnc12 + hydrogen chloride, Cl ⇌ c1cc2oncc2nn1 + chlorine, ClCl: 102.9 | 101.1
- Clc1cc2oncc2nn1 + hydrogen chloride, Cl ⇌ c1cc2oncc2nn1 + chlorine, ClCl: 116.4 | 114.4
- Clc1cc2onnc2nn1 + hydrogen chloride, Cl ⇌ c1cc2onnc2nn1 + chlorine, ClCl: 115.6 | 114.2
- O=[N+]([O-])c1cc2onnc2nn1 + water, O ⇌ c1cc2onnc2nn1 + nitric acid, O[N+](=O)[O-]: 93.9 | 88.8